A distorted molecule, calculated positions (pm) and forces (nN, ±0.014). Atoms in the order of the SMILES, hydrogens last

**O=C(O)Cc1ncccc1C(F)F**

Energy above the relaxed shape: 482 zJ

O1: at (191.2, 153.0, 58.5); force (-0.017, 0.000, -0.019)
C2: at (169.6, 77.2, 149.5); force (0.041, 0.010, 0.059)
O3: at (237.4, 81.7, 265.6); force (0.029, 0.036, -0.039)
C4: at (69.4, -35.3, 149.0); force (0.047, -0.023, 0.000)
C5: at (-40.6, -15.5, 48.3); force (0.040, -0.003, 0.370)
N6: at (-157.5, 22.6, 100.2); force (1.047, 0.049, 3.108)
C7: at (-260.1, 42.8, 17.1); force (1.188, 0.908, 11.805)
C8: at (-225.7, 20.8, -101.3); force (-20.745, 4.258, -14.744)
C9: at (-129.9, -13.4, -174.2); force (11.934, -3.626, -2.996)
C10: at (-22.4, -35.0, -89.1); force (2.637, -0.795, -0.482)
C11: at (110.7, -77.8, -144.2); force (0.292, 0.027, 0.311)
F12: at (142.7, -202.3, -98.1); force (0.011, -0.069, -0.004)
F13: at (105.7, -86.5, -279.4); force (-0.121, 0.017, -0.038)
H14: at (301.9, 153.1, 256.8); force (-0.046, -0.043, 0.014)
H15: at (125.2, -127.1, 130.0); force (-0.001, 0.008, 0.012)
H16: at (25.1, -43.4, 247.9); force (0.010, 0.000, -0.038)
H17: at (-352.7, 73.8, 63.4); force (-0.063, -0.083, -0.862)
H18: at (-337.5, 43.6, -183.0); force (4.537, -0.914, 3.411)
H19: at (-118.0, -27.3, -280.5); force (-0.825, 0.247, 0.164)
H20: at (191.7, -10.3, -117.6); force (0.003, -0.001, -0.034)